Tautomers (computed, isolated molecules, 298.15 K, ±0.02 to 0.04 eV)

tautomer A: tautomer B | ΔH (A to B) (eV) | ΔG (A to B) (eV)
O=C(O)Nc1ncc(O)c(NC(=O)c2ccc(F)c3sncc23)n1: O=C(O)N=c1ncc(O)c(N=C(O)c2ccc(F)c3sncc23)[nH]1 | 1.350 | 1.338
O=C(O)Nc1ncc(O)c(NC(=O)c2ccc(F)c3sncc23)n1: O=C(N=c1[nH]c(N=C(O)O)ncc1O)c1ccc(F)c2sncc12 | 0.572 | 0.590
O=C(O)Nc1ncc(O)c(NC(=O)c2ccc(F)c3sncc23)n1: O=C(N=c1nc(N=C(O)O)[nH]cc1O)c1ccc(F)c2sncc12 | 0.843 | 0.850
O=C(O)Nc1ncc(O)c(NC(=O)c2ccc(F)c3sncc23)n1: O=C1CN=C(N=C(O)O)NC1=NC(=O)c1ccc(F)c2sncc12 | 1.332 | 1.306
NCC(C=O)Cc1cccs1: NCC(=CO)Cc1cccs1 | 0.188 | 0.202
O=C(O)C1CCN(CO)C(=O)C1: OCN1CCC(=C(O)O)C=C1O | 1.909 | 1.888
O=C(O)C1CCN(CO)C(=O)C1: O=C(O)C1C=C(O)N(CO)CC1 | 0.961 | 0.965
O=C(O)C1CCN(CO)C(=O)C1: O=C1CC(=C(O)O)CCN1CO | 1.071 | 1.046